**Geometry, computed (gas phase, Å, at the energy minimum)**

28
C11H15OP
C -0.5807 0.8111 0.0388
C -1.7622 0.5265 0.9558
C 0.7785 0.6364 0.5674
O -2.9690 -1.4828 0.4145
H 4.2206 0.4390 -1.7027
H -1.4999 0.2244 1.9613
C -2.9517 -0.1181 0.3943
H 3.1816 -2.4279 0.7187
H 5.5214 0.6383 -0.5127
H 4.8425 -1.9952 0.3045
C 4.4629 0.8122 -0.7062
H 1.6727 -0.0965 -1.1819
H 4.2832 1.8856 -0.6753
H 0.9285 0.9050 1.6105
C 3.7949 -1.7614 0.1147
C -4.0814 0.3505 -0.1972
C -4.8511 -0.7989 -0.5710
H 3.5793 -1.9379 -0.9404
C 1.8189 0.1751 -0.1369
H -1.0114 2.5754 1.3193
C -4.1314 -1.8741 -0.1733
P 3.4624 -0.0170 0.5959
H -4.2958 -2.9340 -0.2285
C -1.4407 1.9329 0.5654
H -5.8080 -0.8182 -1.0610
H -0.7269 0.5425 -0.9985
H -2.0976 2.4219 -0.1376
H -4.3397 1.3850 -0.3377
SMILES: CP(C)/C=C/[C@@H]1C[C@H]1c1ccco1

28
C11H15OP
H 2.9972 0.7013 1.2631
H 0.1748 -0.1924 4.5150
C 0.3107 -0.8275 3.6601
H -2.2280 -0.5500 -1.4548
P -1.3506 1.7471 -1.3128
H -2.1483 2.8630 -3.3162
C -0.0378 -2.1044 3.3806
H 1.9633 0.2089 -2.3182
H 0.3483 -3.2754 1.4888
C 1.3797 0.5140 -0.2358
C -2.0556 0.1758 -0.6595
H -2.9987 0.3918 -0.1573
H -0.0051 1.1145 -3.3408
H 1.7914 -1.6655 -0.3216
H -1.3731 -0.2562 0.0721
C 0.4411 -2.3656 2.0548
O 0.9747 -0.2714 2.6061
C 1.0463 -1.2242 1.6346
C 1.1676 0.5976 -1.6891
H 0.7410 1.1409 0.3743
C -2.5096 2.0348 -2.7079
H -2.6183 1.1499 -3.3362
H 3.5531 0.0897 -0.3688
C 2.7399 0.2252 0.3294
C 1.6907 -0.8475 0.3772
H -3.4862 2.3104 -2.3120
H -0.5668 -2.7763 4.0324
C 0.0581 1.0916 -2.2576
SMILES: CP(C)/C=C\[C@@H]1C[C@H]1c1ccco1

20
C5H9FO4S
O -0.7812 -2.5787 -0.7728
H -2.5715 -3.4575 -0.1941
O -1.4583 -1.3861 1.0056
H -1.3344 -4.5089 -0.9389
O -0.3137 2.7857 -1.0343
F 1.3422 0.2008 1.1083
C -0.1103 -0.3320 -0.6861
C -0.8543 -1.4707 -0.0323
H -0.7834 0.1390 -1.4056
C 0.3033 0.6837 0.3449
H 0.7590 -0.6955 -1.2286
C -1.5127 -3.6951 -0.2467
H 1.7918 4.0980 0.4028
O 1.9717 1.8473 -1.3248
H -1.1508 -3.9454 0.7463
H 2.2742 2.6523 1.3374
H -0.5199 0.9522 1.0057
C 1.4512 3.1689 0.8539
H 0.6327 3.3588 1.5424
S 0.8646 2.1834 -0.4829
SMILES: COC(=O)C[C@@H](F)S(C)(=O)=O

32
C10H16N2O4
C -1.0951 1.6806 -1.1734
H 2.1916 -1.6714 0.1349
H -1.7584 2.4083 -0.7066
H 0.1871 3.1426 0.8132
C 0.0105 1.2917 -0.2099
C 1.1153 -1.8223 0.1723
O 0.5444 -2.6936 -2.5571
O 0.7185 -1.4184 1.4716
C -1.1794 -1.3374 2.9623
H -1.6974 0.8180 -1.4559
N -2.6039 -2.7065 1.8813
C 0.4579 -0.9690 -0.9030
H 0.8795 3.6948 -1.5244
H 1.5713 2.0779 0.9903
O 1.3296 -0.6862 -3.1299
O 0.9173 0.3651 -0.8384
C 1.5741 3.2174 -0.8354
C -1.4734 -2.6239 1.1776
H -3.1254 -1.8423 3.6306
C 0.7766 -1.5501 -2.2768
H 2.2035 3.9974 -0.4112
H -0.6282 -1.0114 -0.7901
H 0.8921 -2.8755 -0.0007
H 2.2157 2.5482 -1.4062
H -0.8524 -0.6893 3.7540
C 0.8482 2.4634 0.2708
H -0.6832 2.1193 -2.0805
N -2.3983 -1.9296 2.9468
H 1.4071 0.1522 -2.6439
C -0.5461 -1.7754 1.8195
H -0.4193 0.7953 0.6633
H -1.3797 -3.1701 0.2549
SMILES: CC[C@@H](C)O[C@H](COc1cn[nH]c1)C(=O)O

29
C12H15NS
H 2.7853 -1.7423 0.3216
H -5.6340 0.8002 0.2047
C 1.7263 0.0696 0.4135
H 1.7746 1.1316 0.6388
H 7.3876 -0.5959 1.6952
H 5.3293 -1.9929 0.8248
H -5.0400 2.1635 -0.7597
C 6.0663 1.1034 1.8239
C 2.8352 -0.6846 0.5570
C 4.1280 -0.2127 1.0022
H -0.5703 1.3828 0.0137
H 0.3989 -1.5077 -0.2459
H -4.5209 -1.6218 -0.5488
C -4.5126 -1.0696 -1.4973
H -2.8612 1.7072 -0.5769
S 4.4108 1.4156 1.5052
C -1.9237 -0.1734 -0.6373
N -4.2201 0.3319 -1.3077
C 5.2863 -0.9477 1.0925
C 0.4582 -0.4449 -0.0326
C 6.3953 -0.1949 1.5603
H 6.7024 1.8912 2.1894
H -2.0134 -1.2326 -0.8403
C -5.3286 1.1155 -0.8002
H -5.4881 -1.1659 -1.9678
H -3.7682 -1.5184 -2.1517
C -0.6437 0.3194 -0.1973
H -6.1815 1.0181 -1.4691
C -2.9780 0.6550 -0.8100
SMILES: CN(C)/C=C/C=C/C=C/c1cccs1

29
C12H15NS
H 4.4853 -4.0185 1.0397
C 0.9550 0.0667 1.3418
C -2.6182 3.0284 -1.2784
H -4.5279 2.5354 -3.0776
H -3.0079 2.0473 -3.8510
C 2.0782 -0.0820 2.0787
H -2.5083 3.0025 -0.1959
H 2.8245 -2.1721 0.1853
H 2.3820 0.7498 2.7026
C 3.2220 -2.2087 1.1873
H 0.6620 -1.9616 0.6439
C -2.3985 0.6354 -1.4393
C 4.5331 -2.9869 2.9331
N -3.1226 1.7605 -1.7507
C -0.7366 -0.7199 -0.2932
C 0.3088 -0.9448 0.5385
C -1.3420 0.5528 -0.5983
H -3.3303 3.8092 -1.5341
H 0.4703 1.0335 1.3997
H -1.6453 3.2773 -1.7208
H -4.1596 0.8217 -3.2911
C 2.9318 -1.2593 2.1393
H -1.1677 -1.5796 -0.7955
S 3.8038 -1.5890 3.5935
C -3.7301 1.7953 -3.0655
H 5.2128 -3.5775 3.5230
H -2.7669 -0.2673 -1.9144
C 4.1337 -3.1961 1.6430
H -0.9414 1.4472 -0.1433
SMILES: CN(C)/C=C/C=C\C=C/c1cccs1